Molecules in contact, calculated (gas phase, best geometry found, against the relaxed molecules far apart, from a machine-learned potential, ±0.1 kcal/mol):

pair                                               binding energy (kcal/mol)
CC(=O)NC=O with formamide, NC=O                    11.8
CCS with aniline, Nc1ccccc1                        4.4
dimethyl sulfone, CS(C)(=O)=O with chlorine, ClCl  4.3
COC(=S)CN with formaldehyde, C=O                   4.9
dimethylamine, CNC with acrolein, C=CC=O           4.5
C=CCCBr with ethylene oxide, C1CO1                 4.8
NCC[SiH2]N with pyrrole, c1cc[nH]c1                5.5
[C-]#[N+]COC with fluoromethane, CF                3.5
Cc1ccno1 with hydrogen sulfide, S                  3.5
CC=C=CCO with ethylene, C=C                        3.5
O=C(O)CF with dimethyl sulfide, CSC                9.2
fluorobenzene, Fc1ccccc1 with butane, CCCC         2.9